## Computed heats of reaction (gas phase, 298.15 K, ±0.03 eV)

{"reaction": "CC(=O)OCC(O)=CC1CCC1 + chlorine (ClCl) → CC(=O)OCC(O)=CC1CC(Cl)C1 + hydrogen chloride (Cl)", "delta_h_ev": -1.413}
{"reaction": "CC(=O)OCC(O)=CC1CCC1 + hydrogen bromide (Br) → CC(=O)OCC(O)(Br)CC1CCC1", "delta_h_ev": -0.695}
{"reaction": "CC(=O)OCC(O)=CC1CCC1 + hydrogen ([H][H]) → CC(=O)OCC(O)CC1CCC1", "delta_h_ev": -0.991}
{"reaction": "CC(=O)OCC(O)=CC1CCC1 + hydrogen chloride (Cl) → CC(=O)OCC(O)C(Cl)C1CCC1", "delta_h_ev": -0.472}
{"reaction": "CC(=O)OCC(O)=CC1CCC1 + methane (C) → C=C(O)COC(C)=O + methylcyclobutane (CC1CCC1)", "delta_h_ev": 0.223}
{"reaction": "CC(=O)OCC(O)=CC1CCC1 + hydrogen chloride (Cl) → CC(=O)OCC(O)(Cl)CC1CCC1", "delta_h_ev": -0.590}
{"reaction": "CC(=O)OCC(O)=CC1CCC1 + water (O) → CC(=O)OCC(O)(O)CC1CCC1", "delta_h_ev": -0.628}
{"reaction": "CC(=O)OCC(O)=CC1CCC1 + hydrogen ([H][H]) → CCC(C)C=C(O)COC(C)=O", "delta_h_ev": -1.410}
{"reaction": "CC(C)(C)C=C(O)Cc1ccc(N)cc1 + hydrogen bromide (Br) → CC(C)(C)C(Br)C(O)Cc1ccc(N)cc1", "delta_h_ev": -0.637}
{"reaction": "CC(C)(C)C=C(O)Cc1ccc(N)cc1 + water (O) → CC(C)(C)C(O)C(O)Cc1ccc(N)cc1", "delta_h_ev": -0.343}
{"reaction": "CC(C)(C)C=C(O)Cc1ccc(N)cc1 + hydrogen ([H][H]) → CC(C)(C)CC(O)Cc1ccc(N)cc1", "delta_h_ev": -1.100}
{"reaction": "CC(C)(C)C=C(O)Cc1ccc(N)cc1 + chlorine (ClCl) → CC(C)(C)C=C(O)C(Cl)c1ccc(N)cc1 + hydrogen chloride (Cl)", "delta_h_ev": -1.258}
{"reaction": "CC(C)(C)C=C(O)Cc1ccc(N)cc1 + bromine (BrBr) → CC(C)(C)C(Br)C(O)(Br)Cc1ccc(N)cc1", "delta_h_ev": -0.991}
{"reaction": "CC(C)(C)C=C(O)Cc1ccc(N)cc1 + hydrogen bromide (Br) → CC(C)(C)CC(O)(Br)Cc1ccc(N)cc1", "delta_h_ev": -0.664}
{"reaction": "CC(C)(C)C=C(O)Cc1ccc(N)cc1 + nitric acid (O[N+](=O)[O-]) → CC(C)(C)C=C(O)Cc1ccc(N)cc1[N+](=O)[O-] + water (O)", "delta_h_ev": -1.276}
{"reaction": "CC(C)(C)C=C(O)Cc1ccc(N)cc1 + chlorine (ClCl) → CC(C)(C=C(O)Cc1ccc(N)cc1)CCl + hydrogen chloride (Cl)", "delta_h_ev": -1.314}
{"reaction": "CC(C)(C)CC(O)=CS(C)(=O)=O + hydrogen chloride (Cl) → CC(C)(C)CC(O)C(Cl)S(C)(=O)=O", "delta_h_ev": 0.019}
{"reaction": "CC(C)(C)CC(O)=CS(C)(=O)=O + water (O) → CC(C)(C)CC(O)(O)CS(C)(=O)=O", "delta_h_ev": -0.414}
{"reaction": "CC(C)(C)CC(O)=CS(C)(=O)=O + water (O) → CC(C)(C)CC(O)C(O)S(C)(=O)=O", "delta_h_ev": -0.083}
{"reaction": "CC(C)(C)CC(O)=CS(C)(=O)=O + methane (C) → neopentane (CC(C)(C)C) + CC(O)=CS(C)(=O)=O", "delta_h_ev": 0.062}
{"reaction": "CC(C)(C)CC(O)=CS(C)(=O)=O + hydrogen ([H][H]) → CC(C)(C)CC(O)CS(C)(=O)=O", "delta_h_ev": -0.833}
{"reaction": "CC(C)(C)CC(O)=CS(C)(=O)=O + hydrogen bromide (Br) → CC(C)(C)CC(O)C(Br)S(C)(=O)=O", "delta_h_ev": -0.080}
{"reaction": "CC(C)(C)CC(O)=CS(C)(=O)=O + chlorine (ClCl) → CC(C)(C)CC(O)=CS(=O)(=O)CCl + hydrogen chloride (Cl)", "delta_h_ev": -1.049}
{"reaction": "CC(C)(C)CC(O)=CS(C)(=O)=O + chlorine (ClCl) → CC(C)(C)C(Cl)C(O)=CS(C)(=O)=O + hydrogen chloride (Cl)", "delta_h_ev": -1.182}
{"reaction": "CC(C)CC(O)=CC(C)(C)C + chlorine (ClCl) → CC(CCl)CC(O)=CC(C)(C)C + hydrogen chloride (Cl)", "delta_h_ev": -1.255}
{"reaction": "CC(C)CC(O)=CC(C)(C)C + methane (C) → C=C(O)CC(C)C + neopentane (CC(C)(C)C)", "delta_h_ev": 0.024}
{"reaction": "CC(C)CC(O)=CC(C)(C)C + chlorine (ClCl) → CC(C)C(Cl)C(O)=CC(C)(C)C + hydrogen chloride (Cl)", "delta_h_ev": -1.363}
{"reaction": "CC(C)CC(O)=CC(C)(C)C + water (O) → CC(C)CC(O)C(O)C(C)(C)C", "delta_h_ev": -0.279}
{"reaction": "CC(C)CC(O)=CC(C)(C)C + methane (C) → ethane (CC) + CCCC(O)=CC(C)(C)C", "delta_h_ev": 0.202}
{"reaction": "CC(C)CC(O)=CC(C)(C)C + hydrogen chloride (Cl) → CC(C)CC(O)C(Cl)C(C)(C)C", "delta_h_ev": -0.381}
{"reaction": "CC(C)CC(O)=CC(C)(C)C + hydrogen chloride (Cl) → CC(C)CC(O)(Cl)CC(C)(C)C", "delta_h_ev": -0.498}
{"reaction": "CC(C)CC(O)=CC(C)(C)C + hydrogen ([H][H]) → CC(C)CC(O)CC(C)(C)C", "delta_h_ev": -1.044}